**Reaction energies, computed (isolated molecules, 298.15 K, machine-learned potential, ±2 kJ/mol)**

reaction: type | heat of reaction (kJ/mol) | Gibbs energy of reaction (kJ/mol)
COCC(O)C=CC=O -> COC=CC=CC=O + O: loss of water | 3.9 | -40.4
COCC(O)C=CC=O + [H][H] -> COCC(O)C=CCO: hydrogenation of the C=O bond | -56.8 | -18.0
COCC(O)C=CC=O + Cl -> COCC(O)CC(Cl)C=O: addition of hydrogen chloride to the C=C bond | -51.1 | -3.1
COCC(O)C=CC=O + BrBr -> COCC(O)C(Br)C(Br)C=O: addition of bromine to the C=C bond | -94.1 | -44.1
COCC(O)C=CC=O + C -> C=O + CC=CC(O)COC: exchange of groups with methane | 50.8 | 45.1
COCC(O)C=CC=O + O -> COCC(O)CC(O)C=O: addition of water to the C=C bond | -43.0 | 7.0
COCC(O)C=CC=O -> COCC(=O)C=CC=O + [H][H]: loss of hydrogen from the alcohol | 74.6 | 35.8
COCC(O)C=CC=O + [H][H] -> COCC(O)CCC=O: hydrogenation of the C=C bond | -116.3 | -77.9